Geometry (computed, gas phase, Å, at the energy minimum)

13
C2H5FN2OS2
N -0.629 0.073 0.268
C -0.804 -0.991 -0.524
C 1.908 0.720 0.486
H 2.096 -0.014 -0.294
H -1.927 -1.413 -2.126
O 0.139 1.275 2.325
S 0.571 0.131 1.518
H -1.346 0.782 0.352
N -2.031 -1.052 -1.185
H 2.774 0.822 1.136
F -2.610 0.230 -1.335
H 1.613 1.685 0.081
S 0.244 -2.248 -0.702
SMILES: C[S@@](=O)NC(=S)NF